Vibrations, calculated (isolated molecules, harmonic)

**CN(C[C@H]1Cc2cnnnc21)[C@]12CCCC[C@@H]1NCC2, C15H23N5**

Vibrational wavenumbers, cm⁻¹: 17, 36, 61, 81, 110, 118, 163, 172, 222, 231, 242, 249, 281, 311, 319, 333, 357, 377, 427, 438, 462, 470, 503, 510, 546, 554, 599, 610, 647, 687, 749, 785, 790, 799, 824, 848, 855, 858, 884, 888, 902, 921, 940, 943, 946, 953, 960, 1006, 1030, 1044, 1064, 1072, 1078, 1101, 1103, 1109, 1110, 1130, 1136, 1155, 1160, 1173, 1193, 1193, 1214, 1223, 1226, 1247, 1250, 1254, 1273, 1281, 1292, 1301, 1315, 1319, 1336, 1346, 1356, 1370, 1377, 1390, 1392, 1424, 1432, 1438, 1444, 1463, 1466, 1481, 1488, 1493, 1499, 1504, 1509, 1516, 1533, 1537, 1609, 1628, 2903, 2948, 2962, 3019, 3026, 3043, 3044, 3044, 3061, 3072, 3077, 3082, 3085, 3090, 3096, 3103, 3110, 3114, 3124, 3140, 3144, 3199, 3539
Zero-point energy: 236.0 kcal/mol
Entropy at 298.15 K (vibrations below 60 cm^-1 counted as 60): 550.8 J/(mol K)
Rotational constants (GHz): 0.693, 0.199, 0.194

**CN(C[C@H]1Cc2cnnnc21)[C@@]12CCCC[C@@H]1NCC2, C15H23N5**

Vibrational wavenumbers, cm⁻¹: 24, 45, 73, 88, 102, 128, 185, 193, 204, 213, 242, 257, 272, 292, 323, 329, 396, 405, 430, 448, 459, 468, 484, 510, 536, 579, 604, 641, 650, 673, 726, 780, 783, 793, 806, 830, 840, 865, 876, 892, 903, 920, 941, 947, 967, 974, 981, 1000, 1012, 1032, 1058, 1065, 1071, 1083, 1092, 1104, 1124, 1132, 1143, 1152, 1164, 1167, 1172, 1194, 1216, 1220, 1230, 1238, 1252, 1260, 1280, 1286, 1295, 1301, 1324, 1333, 1335, 1340, 1355, 1362, 1369, 1385, 1389, 1398, 1400, 1435, 1452, 1468, 1470, 1486, 1494, 1495, 1502, 1504, 1512, 1516, 1518, 1529, 1609, 1628, 2963, 2982, 3011, 3031, 3039, 3043, 3044, 3046, 3054, 3067, 3078, 3084, 3086, 3087, 3092, 3098, 3103, 3110, 3113, 3148, 3154, 3200, 3487
Zero-point energy: 236.1 kcal/mol
Entropy at 298.15 K (vibrations below 60 cm^-1 counted as 60): 546.3 J/(mol K)
Rotational constants (GHz): 0.659, 0.237, 0.225

**CN(C[C@H]1OCCCC[C@H]1N)c1ccccc1, C14H22N2O**

Vibrational wavenumbers, cm⁻¹: 22, 36, 60, 96, 99, 135, 162, 190, 231, 246, 250, 273, 291, 305, 322, 340, 393, 421, 424, 462, 500, 529, 538, 576, 598, 626, 704, 708, 756, 763, 786, 825, 829, 837, 875, 881, 892, 934, 960, 966, 974, 990, 993, 1010, 1028, 1055, 1063, 1079, 1092, 1113, 1117, 1144, 1149, 1163, 1175, 1177, 1190, 1215, 1235, 1248, 1261, 1281, 1287, 1311, 1324, 1345, 1360, 1368, 1375, 1385, 1392, 1398, 1404, 1412, 1419, 1427, 1467, 1480, 1490, 1494, 1494, 1501, 1506, 1515, 1528, 1546, 1622, 1655, 1661, 2999, 3002, 3017, 3026, 3034, 3037, 3037, 3047, 3070, 3070, 3082, 3088, 3095, 3101, 3144, 3178, 3184, 3206, 3213, 3223, 3495, 3582
Zero-point energy: 218.3 kcal/mol
Entropy at 298.15 K (vibrations below 60 cm^-1 counted as 60): 529.5 J/(mol K)
Rotational constants (GHz): 0.809, 0.286, 0.273

**CN(C/C=C\c1cc2ccnnc2cn1)[C@H]1CCN1, C14H17N5**

Vibrational wavenumbers, cm⁻¹: 32, 41, 44, 78, 93, 133, 143, 157, 182, 204, 250, 283, 292, 344, 355, 386, 413, 432, 443, 475, 493, 528, 545, 594, 617, 654, 681, 714, 749, 790, 791, 808, 826, 842, 851, 922, 936, 953, 956, 966, 971, 977, 986, 997, 1007, 1024, 1030, 1039, 1073, 1104, 1108, 1125, 1140, 1157, 1174, 1199, 1212, 1220, 1237, 1260, 1266, 1288, 1296, 1301, 1309, 1314, 1358, 1378, 1388, 1389, 1399, 1417, 1435, 1457, 1485, 1487, 1500, 1502, 1511, 1513, 1533, 1578, 1624, 1658, 1686, 2885, 2933, 2943, 3039, 3069, 3087, 3088, 3098, 3134, 3157, 3158, 3175, 3182, 3192, 3197, 3210, 3529
Zero-point energy: 187.5 kcal/mol
Entropy at 298.15 K (vibrations below 60 cm^-1 counted as 60): 537.8 J/(mol K)
Rotational constants (GHz): 0.579, 0.267, 0.192